**Conformers, calculated (gas phase, atoms numbered as in the SMILES, hydrogens last, ±0.004 eV)**

NC(=O)[C@H]1CC[C@@H]2CCNCC[C@@H]21

{"conformer": "1", "shape": "H14-N1-C2-O3 -178°; N1-C2-C4-C5 118°", "delta_e_ev": 0.000}
{"conformer": "2", "shape": "H14-N1-C2-O3 -6°; N1-C2-C4-C5 -17°", "delta_e_ev": 0.059}
{"conformer": "3", "shape": "H14-N1-C2-O3 10°; N1-C2-C4-C5 68°", "delta_e_ev": 0.101}
{"conformer": "4", "shape": "H14-N1-C2-O3 175°; N1-C2-C4-C5 158°", "delta_e_ev": 0.106}

NC(=O)[C@H]1CC[C@H]2O[C@@H](Cl)S[C@H]21

{"conformer": "1", "shape": "H13-N1-C2-O3 167°; N1-C2-C4-C5 24°", "delta_e_ev": 0.000}
{"conformer": "2", "shape": "H13-N1-C2-O3 158°; N1-C2-C4-C5 -23°", "delta_e_ev": 0.036}
{"conformer": "3", "shape": "H13-N1-C2-O3 -169°; N1-C2-C4-C5 -166°", "delta_e_ev": 0.081}
{"conformer": "4", "shape": "H13-N1-C2-O3 159°; N1-C2-C4-C5 -60°; hydrogen bond N1-H···O8 2.03 Å", "delta_e_ev": 0.183}

NC(=O)[C@H]1CC[C@@H]2O[C@H](Cl)S[C@H]21

{"conformer": "1", "shape": "H13-N1-C2-O3 -172°; N1-C2-C4-C5 157°", "delta_e_ev": 0.000}
{"conformer": "2", "shape": "H13-N1-C2-O3 -12°; N1-C2-C4-C5 154°", "delta_e_ev": 0.015}
{"conformer": "3", "shape": "H13-N1-C2-O3 178°; N1-C2-C4-C5 -15°", "delta_e_ev": 0.159}

NC(=O)[C@H]1CC[C@H]2OC[C@H]2C1

{"conformer": "1", "shape": "H12-N1-C2-O3 2°; N1-C2-C4-C5 108°", "delta_e_ev": 0.000}
{"conformer": "2", "shape": "H12-N1-C2-O3 -173°; N1-C2-C4-C5 -20°", "delta_e_ev": 0.010}
{"conformer": "3", "shape": "H12-N1-C2-O3 167°; N1-C2-C4-C5 58°", "delta_e_ev": 0.031}
{"conformer": "4", "shape": "H12-N1-C2-O3 153°; N1-C2-C4-C5 -18°; hydrogen bond N1-H···O8 2.12 Å", "delta_e_ev": 0.050}

NC(=O)[C@H]1CC[C@@H]2OC[C@H]2C1

{"conformer": "1", "shape": "H12-N1-C2-O3 -180°; N1-C2-C4-C5 118°; C2 on C4 equatorial; O8 on C7 equatorial; C9 on C10 equatorial", "delta_e_ev": 0.000}
{"conformer": "2", "shape": "H12-N1-C2-O3 -5°; N1-C2-C4-C5 -66°; C2 on C4 equatorial; O8 on C7 equatorial; C9 on C10 equatorial", "delta_e_ev": 0.068}
{"conformer": "3", "shape": "H12-N1-C2-O3 -6°; N1-C2-C4-C5 67°", "delta_e_ev": 0.197}
{"conformer": "4", "shape": "H12-N1-C2-O3 2°; N1-C2-C4-C5 170°", "delta_e_ev": 0.205}

NC(=O)[C@H]1CC[C@@H]2OC[C@@H]2C1

{"conformer": "1", "shape": "H12-N1-C2-O3 -7°; N1-C2-C4-C5 63°", "delta_e_ev": 0.000}
{"conformer": "2", "shape": "H12-N1-C2-O3 173°; N1-C2-C4-C5 131°", "delta_e_ev": 0.030}
{"conformer": "3", "shape": "H12-N1-C2-O3 10°; N1-C2-C4-C5 -165°", "delta_e_ev": 0.052}
{"conformer": "4", "shape": "H12-N1-C2-O3 178°; N1-C2-C4-C5 140°", "delta_e_ev": 0.072}
{"conformer": "5", "shape": "H12-N1-C2-O3 178°; N1-C2-C4-C5 72°", "delta_e_ev": 0.085}